# Calculated electron affinities of radicals (isolated molecules, 298.15 K, from a machine-learned potential, ±0.02 eV)

radical,anion,electron affinity (eV)
CCNC(=O)[C](N)c1ccccc1,CCNC(=O)[C-](N)c1ccccc1,1.267
NC(=O)[CH]NCCO,NC(=O)[CH-]NCCO,1.692
CCNC(=O)C([NH])c1ccccc1,CCNC(=O)C([NH-])c1ccccc1,1.755
NC(=O)C[N]CCO,NC(=O)C[N-]CCO,1.824
O=C(O)c1ncc(Cc2nccc3c2C[N]CN3)cc1Br,O=C(O)c1ncc(Cc2nccc3c2C[N-]CN3)cc1Br,1.945
N#C[CH]C=Cc1ccccc1,N#C[CH-]C=Cc1ccccc1,1.991
C=CCC(CF)=N[O],C=CCC(CF)=N[O-],2.018
[CH2]C(=O)c1cccc(NCC(C)(C)C)c1,[CH2-]C(=O)c1cccc(NCC(C)(C)C)c1,2.019
CC(=O)c1cccc([N]CC(C)(C)C)c1,CC(=O)c1cccc([N-]CC(C)(C)C)c1,2.046
C#CC(N)(O)[CH]S(C)=O,C#CC(N)(O)[CH-]S(C)=O,2.071
CC1CCCCC1[S],CC1CCCCC1[S-],2.119
C#CC([NH])(O)CS(C)=O,C#CC([NH-])(O)CS(C)=O,2.189
COCS[CH]S(C)(=O)=O,COCS[CH-]S(C)(=O)=O,2.336
NC(=O)CNCC[O],NC(=O)CNCC[O-],2.396
C#CC(N)(O)CS([CH2])=O,C#CC(N)(O)CS([CH2-])=O,2.400
CC#C[N]C(N)=O,CC#C[N-]C(N)=O,2.444
O=C1[CH]CC(F)CC1[N+](=O)[O-],O=C1[CH-]CC(F)CC1[N+](=O)[O-],2.540
O=C(O)c1ncc(Cc2nccc3c2CNC[N]3)cc1Br,O=C(O)c1ncc(Cc2nccc3c2CNC[N-]3)cc1Br,2.670
CC#CNC([NH])=O,CC#CNC([NH-])=O,2.919
CC[N]C(=O)C(N)c1ccccc1,CC[N-]C(=O)C(N)c1ccccc1,2.948
C#CC(N)([O])CS(C)=O,C#CC(N)([O-])CS(C)=O,3.091
[NH]C(=O)CNCCO,[NH-]C(=O)CNCCO,3.460
[C]#CC(N)(O)CS(C)=O,[C-]#CC(N)(O)CS(C)=O,3.589
[O]C(=O)c1ncc(Cc2nccc3c2CNCN3)cc1Br,O=C([O-])c1ncc(Cc2nccc3c2CNCN3)cc1Br,3.700